Calculated positions (Å), a relaxed molecule. Atoms in no particular order

29
C11H15NO2
H -1.141 1.198 -0.549
H -1.568 2.373 1.922
C -1.218 1.495 1.380
C 1.478 1.457 -1.855
C -0.159 -0.769 -2.132
H 0.149 -2.624 -0.322
H 1.795 -2.152 0.123
H -1.663 -1.032 0.385
N 0.959 -0.878 2.276
C -1.245 -1.040 1.395
H -1.250 0.254 3.119
C 0.244 -1.238 1.281
H -2.753 0.253 2.194
H -0.127 1.543 1.340
H 2.238 0.476 -0.098
O 2.338 -1.091 2.050
C -1.665 0.239 2.110
H 2.115 2.323 -1.740
H -0.935 0.209 -3.878
O -1.767 1.581 0.071
C 0.779 -1.790 -0.013
C 1.552 0.420 -0.933
H 0.520 2.196 -3.631
C 0.583 1.386 -2.919
H -1.672 -1.910 1.898
C -0.233 0.270 -3.058
H 2.716 -0.812 2.886
C 0.732 -0.705 -1.063
H -0.802 -1.632 -2.239

Bonds of each atom but hydrogen, with their lengths:
C3: H2 1.090, H14 1.093, C17 1.520, O20 1.422
C4: H18 1.081, C22 1.390, C24 1.392
C5: C26 1.394, C28 1.393, H29 1.082
N9: C12 1.277, O16 1.414
C10: H8 1.093, C12 1.506, C17 1.524, H25 1.092
C12: N9 1.277, C10 1.506, C21 1.505
O16: N9 1.414, H27 0.959
C17: C3 1.520, C10 1.524, H11 1.091, H13 1.091
O20: H1 0.961, C3 1.422
C21: H6 1.090, H7 1.087, C12 1.505, C28 1.511
C22: C4 1.390, H15 1.082, C28 1.398
C24: C4 1.392, H23 1.080, C26 1.389
C26: C5 1.394, H19 1.081, C24 1.389
C28: C5 1.393, C21 1.511, C22 1.398

Double bond: N9=C12
Aromatic bonds: C4:C22, C4:C24, C5:C26, C5:C28, C22:C28, C24:C26

C12=N9 Z: C21 and O16 on the same side

SMILES: OCCC/C(Cc1ccccc1)=N/O

Atoms in the order of the SMILES: O20, C3, C17, C10, C12, C21, C28, C22, C4, C24, C26, C5, N9, O16